Heats of reaction, calculated (gas phase, 298.15 K, ±0.03 eV)

reaction	type	reaction enthalpy (eV)	ΔG (eV)
COP(=O)(Cc1ccccc1)OC + O ⇌ CO + COP(=O)(O)Cc1ccccc1	hydrolysis of the phosphate	0.141	0.083
CC(=O)OCN(C)C(=O)CCC#N + C ⇌ CC(=O)OCN(C)C=O + CCCC#N	exchange of groups with methane	0.234	0.144
N#CC1CCC(=O)N1 + ClCl ⇌ N#CC1(Cl)CCC(=O)N1 + Cl	chlorination of a saturated carbon	-1.222	-1.190